## Conformers, computed (isolated molecules, atoms numbered as in the SMILES, hydrogens last, from a machine-learned potential, ±0.1 kcal/mol)

### CS(=O)(=O)[C@@H]1N[C@@H]1C=O

conformer: shape | relative energy (kcal/mol)
1: C1-S2-C5-N6 144°; N6-C7-C8-O9 -177° | 0.00
2: C1-S2-C5-N6 -95°; N6-C7-C8-O9 146° | 0.22
3: C1-S2-C5-N6 -61°; N6-C7-C8-O9 163° | 0.65
4: C1-S2-C5-N6 149°; N6-C7-C8-O9 -176° | 1.43
5: C1-S2-C5-N6 -4°; N6-C7-C8-O9 4° | 2.53

### CS(=O)(=O)[C@@H]1N[C@H]1C=O

1: C1-S2-C5-N6 -62°; N6-C7-C8-O9 12° | 0.00
2: C1-S2-C5-N6 142°; N6-C7-C8-O9 -161° | 1.00
3: C1-S2-C5-N6 -4°; N6-C7-C8-O9 13° | 2.16
4: C1-S2-C5-N6 -88°; N6-C7-C8-O9 45° | 2.40

### CS(=O)(=O)[C@@H]1N[C@@H]1CCl

1: C1-S2-C5-N6 146°; N6-C7-C8-Cl9 -165° | 0.00
2: C1-S2-C5-N6 -96°; N6-C7-C8-Cl9 81° | 0.59
3: C1-S2-C5-N6 -60°; N6-C7-C8-Cl9 90° | 0.78
4: C1-S2-C5-N6 156°; N6-C7-C8-Cl9 -157° | 1.12
5: C1-S2-C5-N6 -88°; N6-C7-C8-Cl9 -164° | 1.49

### CS(=O)(=O)[C@@H]1N[C@H]1Oc1ccccc1

1: C1-S2-C5-N6 -92°; N6-C7-O8-C9 157°; C7-O8-C9-C10 -11° | 0.00
2: C1-S2-C5-N6 -85°; N6-C7-O8-C9 -87°; C7-O8-C9-C10 -170° | 0.62
3: C1-S2-C5-N6 145°; N6-C7-O8-C9 -87°; C7-O8-C9-C10 -169° | 0.81

### CS(=O)(=O)[C@@H]1N[C@@H]1S

1: C1-S2-C5-N6 141°; N6-C7-S8-H15 -43° | 0.00
2: C1-S2-C5-N6 -89°; N6-C7-S8-H15 -52° | 1.18
3: C1-S2-C5-N6 144°; N6-C7-S8-H15 125° | 1.31
4: C1-S2-C5-N6 143°; N6-C7-S8-H15 -36° | 2.18
5: C1-S2-C5-N6 -103°; N6-C7-S8-H15 84° | 2.32

### CS(=O)(=O)[C@@H]1N[C@@H]1c1ccco1

1: C1-S2-C5-N6 128°; N6-C7-C8-C9 -1°; hydrogen bond N6-H···O3 2.25 Å | 0.00
2: C1-S2-C5-N6 -95°; N6-C7-C8-C9 -143° | 1.64
3: C1-S2-C5-N6 36°; N6-C7-C8-C9 30° | 2.27
4: C1-S2-C5-N6 127°; N6-C7-C8-C9 -4° | 2.33
5: C1-S2-C5-N6 -87°; N6-C7-C8-C9 42° | 2.46